# Deprotonation enthalpies (computed, isolated molecules, 298.15 K, ±1.7 kJ/mol)

## NC(=O)NCO

ion formed	atom	deprotonation enthalpy (kJ/mol)
NC(=O)[N-]CO	N	1484
[NH-]C(=O)NCO	N	1486
NC(=O)NC[O-]	O	1492

## NC(=O)NCl

ion formed	atom	deprotonation enthalpy (kJ/mol)
NC(=O)[N-]Cl	N	1437
[NH-]C(=O)NCl	N	1475

## NC(=O)NO

ion formed	atom	deprotonation enthalpy (kJ/mol)
NC(=O)[N-]O	N	1462
[NH-]C(=O)NO	N	1470
NC(=O)N[O-]	O	1483